# Conformers of CC[C@]1(C(=O)O)CCS[C@@H](C(N)=O)C1 (calculated, gas phase, atoms numbered as in the SMILES, hydrogens last, ±0.4 kJ/mol)

{"conformer": "1", "shape": "C1-C2-C3-C4 58°; C2-C3-C4-O5 -132°; C3-C4-O6-H20 171°; S9-C10-C11-N12 -23°; C10-C11-N12-H26 9°; C2 on C3 equatorial; C4 on C3 axial; C11 on C10 axial", "energy_above_the_lowest_kj_per_mol": 0.00}
{"conformer": "2", "shape": "C1-C2-C3-C4 58°; C2-C3-C4-O5 -124°; C3-C4-O6-H20 179°; S9-C10-C11-N12 36°; C10-C11-N12-H26 179°; C2 on C3 axial; C4 on C3 equatorial; C11 on C10 equatorial", "energy_above_the_lowest_kj_per_mol": 11.61}
{"conformer": "3", "shape": "C1-C2-C3-C4 -64°; C2-C3-C4-O5 -60°; C3-C4-O6-H20 -180°; S9-C10-C11-N12 35°; C10-C11-N12-H26 179°; C2 on C3 axial; C4 on C3 equatorial; C11 on C10 equatorial", "energy_above_the_lowest_kj_per_mol": 13.77}
{"conformer": "4", "shape": "C1-C2-C3-C4 67°; C2-C3-C4-O5 23°; C3-C4-O6-H20 -176°; S9-C10-C11-N12 -52°; C10-C11-N12-H26 174°; C2 on C3 axial; C4 on C3 equatorial; C11 on C10 equatorial", "energy_above_the_lowest_kj_per_mol": 14.55}